Reaction enthalpies from bond strengths (calculated, gas phase, 298.15 K, bond dissociation enthalpies in kJ/mol, ±3 kJ/mol)

[N-]=[N+]=CC(=O)Cc1ccc(F)cc1 + chlorine, ClCl → [N-]=[N+]=CC(=O)Cc1ccc(F)c(Cl)c1 + hydrogen chloride, Cl
Broken: C-H in [N-]=[N+]=CC(=O)Cc1ccc(F)cc1 482, Cl-Cl in chlorine, ClCl 242
Formed: C-Cl in [N-]=[N+]=CC(=O)Cc1ccc(F)c(Cl)c1 401, H-Cl in hydrogen chloride, Cl 431
ΔH = 724 - 832 = -108 kJ/mol

CC(=O)CC(Br)CCc1cccs1 + chloromethane, CCl → methane, C + CC(=O)CC(Br)CCc1cc(Cl)cs1
Broken: H-C in CC(=O)CC(Br)CCc1cccs1 483, C-Cl in chloromethane, CCl 350
Formed: H-C in methane, C 438, C-Cl in CC(=O)CC(Br)CCc1cc(Cl)cs1 415
ΔH = 833 - 853 = -20 kJ/mol